**Calculated tautomeric equilibria (gas phase, 298.15 K, machine-learned potential, ±0.5 kcal/mol)**

tautomer A                tautomer B                ΔH (A to B) (kcal/mol)  ΔG (A to B) (kcal/mol)  B at equilibrium (%)
C=CCNC(=O)NCC(C)=O        C=CCNC(O)=NCC(C)=O        14.9                    16.3                    <1
C=CCNC(=O)NCC(C)=O        C=CCNC(O)=NCC(=C)O        27.0                    29.2                    <1
C=CCNC(=O)NCC(C)=O        C=CCN=C(O)NCC(C)=O        15.7                    17.3                    <1
C=CCNC(=O)NCC(C)=O        C=CCN=C(O)NC=C(C)O        21.6                    23.9                    <1
C=CC(NC=CC(C)(C)C)C1CCC1  C=CC(N=CCC(C)(C)C)C1CCC1  -5.0                    -5.2                    >99
CC(C)C1CC(S)CCC1=O        CC(C)C1CC(S)CC=C1O        9.5                     9.4                     <1
CC(C)C1CC(S)CCC1=O        CC(C)C1=C(O)CCC(S)C1      8.5                     8.4                     <1
NC(=O)C1(N)CC1F           N=C(O)C1(N)CC1F           13.0                    13.4                    <1